Bond strengths, computed (gas phase, 298.15 K, from a machine-learned potential, ±0.02 eV)

C=C(C)C(F)(F)F

bond	radicals formed	bond dissociation enthalpy (eV)
C-F	C=C(C)[C](F)F + fluorine atom ([F])	5.103
C-H	[CH]=C(C)C(F)(F)F + hydrogen atom ([H])	4.904
C-C	C=[C]C + F[C](F)F	4.650
C-C	C=[C]C(F)(F)F + methyl radical ([CH3])	4.558
C-H	[CH2]C(=C)C(F)(F)F + hydrogen atom ([H])	3.899

OC(c1ccc2[nH]nnc2c1)C1CCc2[nH]nnc2C1

bond	radicals formed	bond dissociation enthalpy (eV)
C-H	OC(c1[c]c2nn[nH]c2cc1)C1CCc2[nH]nnc2C1 + hydrogen atom ([H])	4.987
C-H	OC(c1c[c]c2[nH]nnc2c1)C1CCc2[nH]nnc2C1 + hydrogen atom ([H])	4.935
C-H	OC(c1[c]cc2[nH]nnc2c1)C1CCc2[nH]nnc2C1 + hydrogen atom ([H])	4.923
O-H	[O]C(c1ccc2[nH]nnc2c1)C1CCc2[nH]nnc2C1 + hydrogen atom ([H])	4.629
N-H	OC(c1ccc2c(c1)N=N[N]2)C1CCc2[nH]nnc2C1 + hydrogen atom ([H])	4.500
N-H	OC(c1ccc2[nH]nnc2c1)C1CCC2=C(C1)N=N[N]2 + hydrogen atom ([H])	4.415
C-C	O[CH]C1CCc2[nH]nnc2C1 + [c]1ccc2[nH]nnc2c1	4.370
C-H	OC(c1ccc2[nH]nnc2c1)C1[CH]Cc2[nH]nnc2C1 + hydrogen atom ([H])	4.329
C-H	OC([C]1CCc2[nH]nnc2C1)c1ccc2[nH]nnc2c1 + hydrogen atom ([H])	4.270
C-H	OC(c1ccc2[nH]nnc2c1)C1[CH]c2nn[nH]c2CC1 + hydrogen atom ([H])	3.936
C-H	OC(c1ccc2[nH]nnc2c1)C1C[CH]c2[nH]nnc2C1 + hydrogen atom ([H])	3.800
C-H	O[C](c1ccc2[nH]nnc2c1)C1CCc2[nH]nnc2C1 + hydrogen atom ([H])	3.720
C-O	hydroxyl radical ([OH]) + [CH](c1ccc2[nH]nnc2c1)C1CCc2[nH]nnc2C1	3.715
C-C	O[CH]c1ccc2[nH]nnc2c1 + [CH]1CCc2[nH]nnc2C1	3.281

N#Cc1ccc(CC(F)CN)cc1

bond	radicals formed	bond dissociation enthalpy (eV)
C-C	[C]#N + NCC(F)Cc1cc[c]cc1	5.847
C-F	N#Cc1ccc(C[CH]CN)cc1 + fluorine atom ([F])	5.004
C-H	N#Cc1[c]cc(CC(F)CN)cc1 + hydrogen atom ([H])	4.956
C-H	N#Cc1c[c]c(CC(F)CN)cc1 + hydrogen atom ([H])	4.907
C-C	N#Cc1cc[c]cc1 + [CH2]C(F)CN	4.560
N-H	N#Cc1ccc(CC(F)C[NH])cc1 + hydrogen atom ([H])	4.364
C-H	N#Cc1ccc(C[C](F)CN)cc1 + hydrogen atom ([H])	4.299
C-H	N#Cc1ccc(CC(F)[CH]N)cc1 + hydrogen atom ([H])	3.994
C-H	N#Cc1ccc([CH]C(F)CN)cc1 + hydrogen atom ([H])	3.905
C-N	[CH2]C(F)Cc1ccc(C#N)cc1 + amino radical ([NH2])	3.832
C-C	N#Cc1ccc(C[CH]F)cc1 + [CH2]N	3.747
C-C	[CH2]c1ccc(C#N)cc1 + NC[CH]F	3.471